Enthalpies of homolysis (computed, isolated molecules, 298.15 K, ±1.8 kJ/mol):

**O=C(O)CC1CCN1**

bond  radicals formed          enthalpy of homolysis (kJ/mol)
C-C   [CH2]C(=O)O + [CH]1CCN1  359.8
C-C   O=[C]O + [CH2]C1CCN1     396.3
C-H   O=C(O)C[C]1CCN1 + [H]    396.5
C-H   O=C(O)[CH]C1CCN1 + [H]   398.4
C-H   O=C(O)CC1C[CH]N1 + [H]   402.7
N-H   O=C(O)CC1CC[N]1 + [H]    404.1
C-H   O=C(O)CC1[CH]CN1 + [H]   426.8
C-O   O=[C]CC1CCN1 + [OH]      463.7
O-H   [O]C(=O)CC1CCN1 + [H]    464.8

**O=CC1CCN1**

bond  radicals formed     enthalpy of homolysis (kJ/mol)
C-H   O=C[C]1CCN1 + [H]   327.0
C-C   [CH]=O + [CH]1CCN1  338.2
C-H   O=[C]C1CCN1 + [H]   373.7
C-H   O=CC1C[CH]N1 + [H]  396.9
N-H   O=CC1CC[N]1 + [H]   401.1
C-H   O=CC1[CH]CN1 + [H]  423.3

**OC1CCN1**

bond  radicals formed   enthalpy of homolysis (kJ/mol)
C-H   OC1C[CH]N1 + [H]  398.1
C-H   O[C]1CCN1 + [H]   401.2
N-H   OC1CC[N]1 + [H]   408.1
C-O   [OH] + [CH]1CCN1  417.0
C-H   OC1[CH]CN1 + [H]  429.6
O-H   [O]C1CCN1 + [H]   443.1

**OCC1CCN1**

bond  radicals formed     enthalpy of homolysis (kJ/mol)
C-C   [CH2]O + [CH]1CCN1  364.2
C-H   O[CH]C1CCN1 + [H]   388.5
C-H   OC[C]1CCN1 + [H]    398.1
N-H   OCC1CC[N]1 + [H]    401.2
C-H   OCC1C[CH]N1 + [H]   402.0
C-O   [OH] + [CH2]C1CCN1  403.6
C-H   OCC1[CH]CN1 + [H]   427.0
O-H   [O]CC1CCN1 + [H]    451.8